Calculated conformers of CC(=O)N[C@H]1OC[C@@H](P(C)C)C[C@H]1C (gas phase, atoms numbered as in the SMILES, hydrogens last, machine-learned potential, ±0.004 eV)

conformer: shape | energy above the lowest (eV)
- 1: C1-C2-N4-C5 11°; C2-N4-C5-O6 70°; C7-C8-P9-C10 -169°; N4 on C5 axial; P9 on C8 equatorial; C14 on C13 equatorial | 0.000
- 2: C1-C2-N4-C5 178°; C2-N4-C5-O6 97°; C7-C8-P9-C10 -70°; N4 on C5 axial; P9 on C8 equatorial; C14 on C13 equatorial | 0.008
- 3: C1-C2-N4-C5 13°; C2-N4-C5-O6 68°; C7-C8-P9-C10 48°; N4 on C5 axial; P9 on C8 equatorial; C14 on C13 equatorial | 0.036
- 4: C1-C2-N4-C5 -179°; C2-N4-C5-O6 101°; C7-C8-P9-C10 -175°; N4 on C5 axial; P9 on C8 equatorial; C14 on C13 equatorial | 0.063